## Conformers, calculated (gas phase, atoms numbered as in the SMILES, hydrogens last, from a machine-learned potential, ±0.1 kcal/mol)

### CC(=O)N[C@H]1CCC[C@@H](O)O1

conformer: shape, ΔE (kcal/mol)
- 1: C1-C2-N4-C5 169°; C2-N4-C5-C6 151°; C8-C9-O10-H24 176°; N4 on C5 equatorial; O10 on C9 equatorial, 0.00
- 2: C1-C2-N4-C5 177°; C2-N4-C5-C6 92°; C8-C9-O10-H24 178°; N4 on C5 equatorial; O10 on C9 equatorial, 0.77
- 3: C1-C2-N4-C5 -17°; C2-N4-C5-C6 167°; C8-C9-O10-H24 173°; N4 on C5 equatorial; O10 on C9 equatorial, 1.40
- 4: C1-C2-N4-C5 -167°; C2-N4-C5-C6 -56°; C8-C9-O10-H24 63°; N4 on C5 equatorial; O10 on C9 equatorial, 3.65
- 5: C1-C2-N4-C5 -171°; C2-N4-C5-C6 -70°; C8-C9-O10-H24 135°; hydrogen bond O10-H···O3 1.85 Å, 3.87

### CC(=O)N[C@H]1CCC[C@@H](S)O1

- 1: C1-C2-N4-C5 172°; C2-N4-C5-C6 151°; C8-C9-S10-H24 -174°; N4 on C5 equatorial; S10 on C9 equatorial, 0.00
- 2: C1-C2-N4-C5 -16°; C2-N4-C5-C6 168°; C8-C9-S10-H24 -174°; N4 on C5 equatorial; S10 on C9 equatorial, 1.17
- 3: C1-C2-N4-C5 175°; C2-N4-C5-C6 85°; C8-C9-S10-H24 -58°; N4 on C5 equatorial; S10 on C9 equatorial, 2.52
- 4: C1-C2-N4-C5 -165°; C2-N4-C5-C6 -56°; C8-C9-S10-H24 55°; N4 on C5 equatorial; S10 on C9 equatorial, 3.04

### CC(=O)N[C@H]1CCC[C@H](c2ccccc2)O1

- 1: C1-C2-N4-C5 -12°; C2-N4-C5-C6 170°; C8-C9-C10-C11 92°; N4 on C5 axial; C10 on C9 equatorial, 0.00
- 2: C1-C2-N4-C5 168°; C2-N4-C5-C6 75°; C8-C9-C10-C11 -86°; N4 on C5 axial; C10 on C9 equatorial, 0.96
- 3: C1-C2-N4-C5 169°; C2-N4-C5-C6 74°; C8-C9-C10-C11 85°; N4 on C5 axial; C10 on C9 equatorial, 1.14
- 4: C1-C2-N4-C5 -13°; C2-N4-C5-C6 171°; C8-C9-C10-C11 169°; N4 on C5 axial; C10 on C9 equatorial, 1.20
- 5: C1-C2-N4-C5 179°; C2-N4-C5-C6 155°; C8-C9-C10-C11 -170°; N4 on C5 axial; C10 on C9 equatorial, 1.65

### CC(=O)N[C@H]1CCC[C@@H](c2ccccc2)O1

- 1: C1-C2-N4-C5 173°; C2-N4-C5-C6 148°; C8-C9-C10-C11 -79°; N4 on C5 equatorial; C10 on C9 equatorial, 0.00
- 2: C1-C2-N4-C5 172°; C2-N4-C5-C6 85°; C8-C9-C10-C11 -94°; N4 on C5 equatorial; C10 on C9 equatorial, 0.43
- 3: C1-C2-N4-C5 177°; C2-N4-C5-C6 83°; C8-C9-C10-C11 1°; N4 on C5 equatorial; C10 on C9 equatorial, 1.46
- 4: C1-C2-N4-C5 174°; C2-N4-C5-C6 91°; C8-C9-C10-C11 -1°; N4 on C5 equatorial; C10 on C9 equatorial, 1.51
- 5: C1-C2-N4-C5 -17°; C2-N4-C5-C6 168°; C8-C9-C10-C11 -11°; N4 on C5 equatorial; C10 on C9 equatorial, 1.68

### CC(=O)O[C@H]1CCC[C@H](C#N)O1

- 1: C1-C2-O4-C5 177°; C2-O4-C5-C6 85°; O4 on C5 axial; C10 on C9 equatorial, 0.00
- 2: C1-C2-O4-C5 178°; C2-O4-C5-C6 86°; O4 on C5 axial; C10 on C9 equatorial, 0.05
- 3: C1-C2-O4-C5 177°; C2-O4-C5-C6 159°; O4 on C5 equatorial; C10 on C9 axial, 0.60
- 4: C1-C2-O4-C5 -176°; C2-O4-C5-C6 -62°; O4 on C5 equatorial; C10 on C9 axial, 3.39
- 5: C1-C2-O4-C5 176°; C2-O4-C5-C6 86°, 3.69

### CC(=O)O[C@H]1CCC[C@@H](C#N)O1

- 1: C1-C2-O4-C5 175°; C2-O4-C5-C6 159°; O4 on C5 equatorial; C10 on C9 equatorial, 0.00
- 2: C1-C2-O4-C5 179°; C2-O4-C5-C6 86°; O4 on C5 equatorial; C10 on C9 equatorial, 1.07
- 3: C1-C2-O4-C5 174°; C2-O4-C5-C6 158°, 2.90
- 4: C1-C2-O4-C5 176°; C2-O4-C5-C6 86°, 3.88
- 5: C1-C2-O4-C5 -177°; C2-O4-C5-C6 -61°; O4 on C5 equatorial; C10 on C9 equatorial, 3.94